## Isomers (computed, isolated molecules, 298.15 K)

### C7H15NO2Si (±0.009 eV)

isomer,ΔH relative to the lowest isomer listed (eV)
CCC(=O)O/N=C\[Si](C)(C)C,0.000
CCC(=O)O/N=C/[Si](C)(C)C,0.007

### C17H18O (±0.03 eV)

isomer,ΔH relative to the lowest isomer listed (eV)
Cc1ccc(/C=C(\O)Cc2ccc(C)cc2)cc1,0.000
Cc1ccc(/C=C/[C@@H](O)c2ccc(C)cc2)cc1,0.270
O[C@@H](/C=C/Cc1ccccc1)Cc1ccccc1,0.427
Cc1ccc([C@@H](O)/C=C/Cc2ccccc2)cc1,0.457
COc1ccc(/C=C/Cc2ccc(C)cc2)cc1,0.684
COc1ccc(/C(C)=C\Cc2ccccc2)cc1,0.744

### C8H11F2N3S2 (±0.011 eV)

isomer,ΔH relative to the lowest isomer listed (eV)
FC(F)[C@@H]1CCC[C@H]1CSc1nnns1,0.000
FC(F)[C@@H]1CCC[C@@H]1CSc1nnns1,0.073

### C15H19N7OS (±0.015 eV)

isomer,ΔH relative to the lowest isomer listed (eV)
C[C@@H](c1ccccc1)[C@@H](Sc1cnno1)[C@H](c1nnn[nH]1)N(C)C,0.000
C[C@@H](c1ccccc1)[C@H](Sc1cnno1)[C@@H](c1nnn[nH]1)N(C)C,0.011
C[C@@H](c1ccccc1)[C@H](Sc1cnno1)[C@H](c1nnn[nH]1)N(C)C,0.110
C[C@@H](c1ccccc1)[C@@H](Sc1cnno1)[C@@H](c1nnn[nH]1)N(C)C,0.148

### C16H25Cl2FN2O (±0.014 eV)

isomer,ΔH relative to the lowest isomer listed (eV)
CC(=O)N[C@@]1(/C(Cl)=C(/N)[C@@H]2C[C@@H](F)C[C@H](Cl)C2)CC[C@@H](C)C1,0.000
CC(=O)N[C@@]1(/C(Cl)=C(/N)[C@@H]2C[C@H](F)C[C@@H](Cl)C2)CC[C@@H](C)C1,0.054
CC(=O)N[C@@]1(/C(Cl)=C(/N)[C@@H]2C[C@@H](F)C[C@@H](Cl)C2)CC[C@@H](C)C1,0.288

### C11H24N2O3S (±0.012 eV)

isomer,ΔH relative to the lowest isomer listed (eV)
CCC(C)(C)[C@@H]1NCCN[C@@H](O)[C@H]1S(C)(=O)=O,0.000
CCC(C)(C)[C@@H]1NCCN[C@@H](O)[C@@H]1S(C)(=O)=O,0.138
CCC(C)(C)[C@@H]1NCCN[C@H](O)[C@H]1S(C)(=O)=O,0.145
CCC(C)(C)[C@@H]1NCCN[C@H](O)[C@@H]1S(C)(=O)=O,0.221